Calculated bond strengths (isolated molecules, 298.15 K, some bonds left out, ±0.02 eV):

FC(F)(F)OC1NCCS1

bond: radicals formed, bond dissociation enthalpy (eV)
- C-F: [F] (fluorine atom) + F[C](F)OC1NCCS1, 5.551
- C-O: [O]C(F)(F)F + [CH]1NCCS1, 4.011
- C-H: FC(F)(F)O[C]1NCCS1 + [H] (hydrogen atom), 4.055
- N-H: FC(F)(F)OC1[N]CCS1 + [H] (hydrogen atom), 4.306
- C-H: FC(F)(F)OC1N[CH]CS1 + [H] (hydrogen atom), 4.070
- C-H: FC(F)(F)OC1NC[CH]S1 + [H] (hydrogen atom), 4.061

FC(F)(F)OC1SCCC2CCCCC21

- C-F: [F] (fluorine atom) + F[C](F)OC1SCCC2CCCCC21, 5.507
- C-O: F[C](F)F + [O]C1SCCC2CCCCC21, 4.322
- C-O: [O]C(F)(F)F + [CH]1SCCC2CCCCC12, 4.010
- C-H: FC(F)(F)O[C]1SCCC2CCCCC12 + [H] (hydrogen atom), 4.150
- C-H: FC(F)(F)OC1S[CH]CC2CCCCC21 + [H] (hydrogen atom), 4.148
- C-H: FC(F)(F)OC1SC[CH]C2CCCCC21 + [H] (hydrogen atom), 4.329
- C-H: FC(F)(F)OC1SCC[C]2CCCCC21 + [H] (hydrogen atom), 4.341
- C-H: FC(F)(F)OC1SCCC2[CH]CCCC21 + [H] (hydrogen atom), 4.307
- C-H: FC(F)(F)OC1SCCC2C[CH]CCC21 + [H] (hydrogen atom), 4.394
- C-H: FC(F)(F)OC1SCCC2CC[CH]CC21 + [H] (hydrogen atom), 4.393
- C-H: FC(F)(F)OC1SCCC2CCC[CH]C21 + [H] (hydrogen atom), 4.376
- C-H: FC(F)(F)OC1SCCC2CCCC[C]21 + [H] (hydrogen atom), 4.345

FC(F)(F)OC=Cc1nnoc1Br

- C-F: [F] (fluorine atom) + F[C](F)OC=Cc1nnoc1Br, 5.542
- C-O: F[C](F)F + [O]C=Cc1nnoc1Br, 3.204
- C-O: [O]C(F)(F)F + [CH]=Cc1nnoc1Br, 4.763
- C-C: [CH]=COC(F)(F)F + Brc1[c]nno1, 5.680
- C-H: FC(F)(F)O[C]=Cc1nnoc1Br + [H] (hydrogen atom), 4.941
- C-H: FC(F)(F)OC=[C]c1nnoc1Br + [H] (hydrogen atom), 4.784